## Bond dissociation enthalpies, computed (isolated molecules, 298.15 K, machine-learned potential, ±2 kJ/mol)

### CC(=O)NCC(O)CC(C)C

bond: radicals formed; bond dissociation enthalpy (kJ/mol)
N-H: CC(=O)[N]CC(O)CC(C)C + [H] (hydrogen atom); 449.1
O-H: CC(=O)NCC([O])CC(C)C + [H] (hydrogen atom); 443.5
C-H: [CH2]C(C)CC(O)CNC(C)=O + [H] (hydrogen atom); 424.9
C-H: CC(=O)NCC(O)[CH]C(C)C + [H] (hydrogen atom); 415.9
C-H: [CH2]C(=O)NCC(O)CC(C)C + [H] (hydrogen atom); 412.0
C-N: CC([NH])=O + [CH2]C(O)CC(C)C; 409.5
C-O: CC(=O)NC[CH]CC(C)C + [OH] (hydroxyl radical); 404.4
C-N: C[C]=O (acetyl radical) + CC(C)CC(O)C[NH]; 403.6
C-H: C[C](C)CC(O)CNC(C)=O + [H] (hydrogen atom); 403.2
C-H: CC(=O)N[CH]C(O)CC(C)C + [H] (hydrogen atom); 393.5
C-H: CC(=O)NC[C](O)CC(C)C + [H] (hydrogen atom); 382.5
C-C: [CH3] (methyl radical) + CC(C)CC(O)CN[C]=O; 370.4
C-C: [CH2]C(O)CNC(C)=O + C[CH]C (isopropyl radical); 367.5
C-C: C[CH]CC(O)CNC(C)=O + [CH3] (methyl radical); 366.3
C-C: CC(=O)NC[CH]O + [CH2]C(C)C; 349.2
C-C: [CH2]NC(C)=O + CC(C)C[CH]O; 342.8

### CC(=O)NCC(O)CC(F)(F)F

C-F: CC(=O)NCC(O)C[C](F)F + [F] (fluorine atom); 533.4
O-H: CC(=O)NCC([O])CC(F)(F)F + [H] (hydrogen atom); 460.2
N-H: CC(=O)[N]CC(O)CC(F)(F)F + [H] (hydrogen atom); 457.1
C-H: CC(=O)NCC(O)[CH]C(F)(F)F + [H] (hydrogen atom); 429.9
C-C: [CH2]C(O)CNC(C)=O + F[C](F)F; 429.6
C-N: CC([NH])=O + [CH2]C(O)CC(F)(F)F; 420.1
C-H: [CH2]C(=O)NCC(O)CC(F)(F)F + [H] (hydrogen atom); 412.5
C-N: C[C]=O (acetyl radical) + [NH]CC(O)CC(F)(F)F; 410.8
C-O: CC(=O)NC[CH]CC(F)(F)F + [OH] (hydroxyl radical); 409.9
C-H: CC(=O)N[CH]C(O)CC(F)(F)F + [H] (hydrogen atom); 406.4
C-H: CC(=O)NC[C](O)CC(F)(F)F + [H] (hydrogen atom); 384.7
C-C: [CH3] (methyl radical) + O=[C]NCC(O)CC(F)(F)F; 381.5
C-C: CC(=O)NC[CH]O + [CH2]C(F)(F)F; 368.3
C-C: [CH2]NC(C)=O + O[CH]CC(F)(F)F; 350.4